Conformers, calculated (isolated molecules, atoms numbered as in the SMILES, hydrogens last, machine-learned potential, ±0.4 kJ/mol)

**O=[N+]([O-])[C@H]1CCC[C@H]2SCCCS[C@H]21**

| conformer | shape | energy above the lowest (kJ/mol) |
| --- | --- | --- |
| 1 | O1-N2-C4-C5 -5°; N2 on C4 equatorial; S9 on C8 equatorial; S13 on C14 axial | 0.0 |
| 2 | O1-N2-C4-C5 -179°; N2 on C4 equatorial; S9 on C8 equatorial; S13 on C14 axial | 2.4 |
| 3 | O1-N2-C4-C5 -177°; N2 on C4 equatorial; S9 on C8 equatorial; S13 on C14 axial | 14.5 |
| 4 | O1-N2-C4-C5 4° | 28.4 |

**O=[N+]([O-])[C@H]1CCC[C@H]2SCCCS[C@@H]21**

| conformer | shape | energy above the lowest (kJ/mol) |
| --- | --- | --- |
| 1 | O1-N2-C4-C5 -71°; N2 on C4 equatorial; S9 on C8 equatorial; S13 on C14 equatorial | 0.0 |
| 2 | O1-N2-C4-C5 -76°; N2 on C4 equatorial; S9 on C8 equatorial; S13 on C14 equatorial | 7.9 |
| 3 | O1-N2-C4-C5 -71°; N2 on C4 equatorial; S9 on C8 equatorial; S13 on C14 equatorial | 20.1 |
| 4 | O1-N2-C4-C5 106°; N2 on C4 equatorial; S9 on C8 equatorial; S13 on C14 equatorial | 21.9 |

**O=[N+]([O-])[C@H]1CCC[C@@H]2SCCCS[C@H]12**

| conformer | shape | energy above the lowest (kJ/mol) |
| --- | --- | --- |
| 1 | O1-N2-C4-C5 -63°; N2 on C4 equatorial; S9 on C8 axial; S13 on C14 equatorial | 0.0 |
| 2 | O1-N2-C4-C5 -144°; N2 on C4 axial; S9 on C8 equatorial; S13 on C14 axial | 21.9 |
| 3 | O1-N2-C4-C5 110°; N2 on C4 equatorial; S9 on C8 axial; S13 on C14 equatorial | 23.6 |
| 4 | O1-N2-C4-C5 100° | 25.0 |
| 5 | O1-N2-C4-C5 -85° | 28.1 |